# Computed geometry and vibrations (isolated molecules, Å, at the energy minimum)

## O=S(=O)(CO[C@H]1CCS1)c1ncno1, C6H8N2O4S2

22
O=S(=O)(CO[C@H]1CCS1)c1ncno1
O 0.631 0.334 2.434
S -0.188 1.302 1.780
O -0.360 2.618 2.301
C 0.262 1.432 0.048
O 0.279 0.192 -0.572
C 1.500 -0.532 -0.443
C 1.480 -1.678 -1.450
C 2.310 -0.967 -2.529
S 2.908 0.264 -1.301
C -1.809 0.563 1.614
N -2.743 0.963 0.816
C -3.738 0.062 1.113
N -3.434 -0.817 2.025
O -2.118 -0.486 2.367
H -0.501 2.056 -0.413
H 1.230 1.945 0.036
H 1.689 -0.764 0.601
H 0.473 -1.971 -1.741
H 2.009 -2.540 -1.051
H 3.111 -1.548 -2.974
H 1.714 -0.492 -3.303
H -4.704 0.064 0.641

Frequencies (harmonic, cm-1): 16, 32, 43, 81, 103, 126, 156, 195, 222, 288, 303, 335, 384, 435, 472, 523, 558, 608, 647, 694, 727, 747, 781, 824, 880, 900, 922, 958, 966, 985, 1001, 1010, 1027, 1131, 1145, 1169, 1190, 1213, 1240, 1246, 1266, 1271, 1298, 1315, 1335, 1373, 1416, 1458, 1474, 1475, 1500, 1588, 3030, 3079, 3094, 3130, 3138, 3140, 3162, 3279
Zero-point energy: 407.3 kJ/mol
Entropy at 298.15 K (vibrations below 60 cm^-1 counted as 60): 487.6 J/(mol K)
Rotational constants (GHz): 1.060, 0.336, 0.291

## CC(=O)CC(C#N)CC(C)=O, C8H11NO2

22
CC(=O)CC(C#N)CC(C)=O
C -1.533 -0.500 2.526
C -1.101 0.172 1.256
O -0.586 1.272 1.242
C -1.298 -0.585 -0.044
C 0.026 -1.178 -0.575
C 0.474 -2.268 0.298
N 0.814 -3.103 1.023
C 1.148 -0.150 -0.728
C 0.785 0.948 -1.708
C 1.535 2.239 -1.559
O -0.062 0.774 -2.557
H -1.030 -1.465 2.617
H -2.604 -0.702 2.485
H -1.303 0.127 3.380
H -1.666 0.113 -0.793
H -2.019 -1.391 0.080
H -0.186 -1.602 -1.557
H 1.417 0.288 0.231
H 2.043 -0.645 -1.114
H 1.207 2.712 -0.632
H 1.333 2.892 -2.401
H 2.605 2.051 -1.469

Frequencies (harmonic, cm-1): 38, 53, 62, 94, 131, 155, 160, 185, 207, 274, 330, 368, 394, 476, 511, 519, 555, 597, 663, 774, 822, 839, 899, 917, 974, 989, 1016, 1068, 1093, 1119, 1191, 1201, 1219, 1258, 1308, 1318, 1378, 1389, 1404, 1414, 1466, 1472, 1476, 1484, 1485, 1495, 1761, 1776, 2288, 3039, 3043, 3049, 3074, 3084, 3109, 3115, 3120, 3139, 3167, 3168
Zero-point energy: 467.6 kJ/mol
Entropy at 298.15 K (vibrations below 60 cm^-1 counted as 60): 462.9 J/(mol K)
Rotational constants (GHz): 1.479, 0.828, 0.645

## COc1ccc(C/C(O)=C/N)cc1, C10H13NO2

26
COc1ccc(C/C(O)=C/N)cc1
C -3.734 1.564 1.901
O -3.077 0.313 1.951
C -2.119 0.086 1.012
C -1.750 0.995 0.027
C -0.757 0.645 -0.890
C -0.126 -0.590 -0.845
C 0.957 -0.945 -1.824
C 2.343 -0.658 -1.340
O 3.290 -1.013 -2.245
C 2.683 -0.114 -0.166
N 4.086 0.077 0.085
C -0.511 -1.487 0.155
C -1.492 -1.160 1.074
H -4.469 1.548 2.699
H -3.034 2.384 2.068
H -4.239 1.707 0.944
H -2.219 1.964 -0.045
H -0.476 1.358 -1.655
H 0.908 -2.006 -2.077
H 0.814 -0.401 -2.760
H 4.131 -0.787 -1.816
H 1.932 0.168 0.558
H 4.377 -0.394 0.930
H 4.307 1.057 0.203
H -0.030 -2.456 0.212
H -1.795 -1.854 1.844

Frequencies (harmonic, cm-1): 29, 51, 55, 95, 167, 190, 224, 255, 256, 280, 322, 348, 367, 424, 469, 523, 556, 568, 646, 651, 708, 733, 772, 777, 824, 835, 857, 866, 943, 949, 954, 976, 1033, 1084, 1112, 1125, 1183, 1186, 1193, 1196, 1209, 1215, 1234, 1287, 1322, 1335, 1353, 1377, 1424, 1453, 1480, 1482, 1506, 1518, 1558, 1631, 1646, 1667, 1746, 3020, 3036, 3076, 3088, 3157, 3174, 3175, 3193, 3205, 3219, 3508, 3580, 3650
Zero-point energy: 570.0 kJ/mol
Entropy at 298.15 K (vibrations below 60 cm^-1 counted as 60): 469.1 J/(mol K)
Rotational constants (GHz): 1.950, 0.346, 0.335

## CC(=O)Cc1ccnc(OC(C)=O)n1, C9H10N2O3

24
CC(=O)Cc1ccnc(OC(C)=O)n1
C 1.492 -0.209 -2.330
C 2.413 0.552 -1.420
O 3.597 0.322 -1.332
C 1.776 1.643 -0.557
C 1.031 0.994 0.571
C 1.654 0.662 1.771
C 0.885 0.008 2.718
N -0.391 -0.330 2.501
C -0.860 0.029 1.322
O -2.179 -0.286 1.096
C -2.415 -1.162 0.069
C -3.885 -1.279 -0.177
O -1.543 -1.739 -0.513
N -0.250 0.687 0.351
H 2.033 -1.019 -2.808
H 0.638 -0.593 -1.772
H 1.097 0.471 -3.087
H 2.575 2.277 -0.182
H 1.070 2.222 -1.150
H 2.691 0.902 1.950
H 1.294 -0.268 3.680
H -4.065 -2.056 -0.911
H -4.398 -1.504 0.754
H -4.260 -0.325 -0.542

Frequencies (harmonic, cm-1): 32, 44, 46, 65, 77, 100, 117, 146, 218, 266, 278, 339, 390, 454, 471, 496, 539, 569, 585, 602, 673, 730, 757, 812, 827, 866, 894, 928, 983, 1007, 1012, 1028, 1053, 1059, 1072, 1123, 1150, 1222, 1237, 1246, 1284, 1309, 1335, 1402, 1407, 1421, 1470, 1477, 1480, 1484, 1487, 1491, 1605, 1632, 1775, 1829, 3040, 3068, 3077, 3110, 3145, 3149, 3166, 3186, 3189, 3221
Zero-point energy: 483.0 kJ/mol
Entropy at 298.15 K (vibrations below 60 cm^-1 counted as 60): 496.5 J/(mol K)
Rotational constants (GHz): 1.101, 0.484, 0.371

## CP(C)N1CCC[C@H]1OC(F)(F)F, C7H13F3NOP

26
CP(C)N1CCC[C@H]1OC(F)(F)F
C 1.745 1.828 -0.740
P -0.086 1.746 -0.648
C -0.455 1.845 -2.438
N -0.394 0.091 -0.371
C 0.083 -1.034 -1.189
C -0.111 -2.259 -0.289
C -1.168 -1.800 0.716
C -0.801 -0.342 0.907
O 0.360 -0.269 1.840
C 0.069 0.039 3.100
F -0.443 1.271 3.233
F 1.175 -0.022 3.827
F -0.832 -0.796 3.650
H 2.160 1.642 0.249
H 2.032 2.834 -1.049
H 2.168 1.115 -1.449
H -0.227 2.855 -2.778
H 0.130 1.140 -3.031
H -1.516 1.661 -2.603
H 1.126 -0.908 -1.480
H -0.515 -1.106 -2.099
H -0.413 -3.140 -0.851
H 0.815 -2.486 0.236
H -2.167 -1.847 0.283
H -1.159 -2.354 1.649
H -1.576 0.296 1.326

Frequencies (harmonic, cm-1): 32, 39, 50, 85, 108, 156, 186, 191, 200, 214, 230, 254, 315, 359, 411, 446, 474, 494, 589, 626, 653, 680, 693, 717, 790, 826, 867, 875, 899, 906, 914, 940, 960, 968, 995, 1029, 1094, 1117, 1173, 1189, 1228, 1244, 1260, 1263, 1314, 1318, 1327, 1331, 1351, 1357, 1395, 1422, 1462, 1467, 1475, 1482, 1490, 1504, 1538, 3026, 3029, 3032, 3066, 3068, 3080, 3111, 3115, 3118, 3130, 3131, 3131, 3149
Zero-point energy: 539.3 kJ/mol
Entropy at 298.15 K (vibrations below 60 cm^-1 counted as 60): 498.0 J/(mol K)
Rotational constants (GHz): 1.056, 0.486, 0.394

## c1nnc2c(n1)C[C@H]1CCNCC[C@@H]1CC2, C12H18N4

34
c1nnc2c(n1)C[C@H]1CCNCC[C@@H]1CC2
C -0.571 -4.192 -1.157
N -0.105 -4.628 0.002
N -0.091 -3.770 1.027
C -0.541 -2.535 0.842
C -1.025 -2.117 -0.414
N -1.038 -2.965 -1.430
C -1.498 -0.719 -0.659
C -0.387 0.340 -0.494
C -0.650 1.541 -1.417
C 0.621 2.186 -1.960
N 1.329 2.992 -0.980
C 1.776 2.262 0.203
C 0.616 2.032 1.170
C -0.203 0.742 0.980
C 0.390 -0.382 1.835
C -0.496 -1.618 2.022
H -0.572 -4.911 -1.964
H -2.331 -0.484 0.011
H -1.879 -0.703 -1.679
H 0.545 -0.123 -0.840
H -1.217 1.195 -2.282
H -1.264 2.293 -0.916
H 1.252 1.380 -2.369
H 0.358 2.843 -2.789
H 2.127 3.420 -1.429
H 2.522 2.884 0.696
H 2.269 1.310 -0.048
H -0.032 2.904 1.082
H 1.001 2.032 2.191
H -1.204 0.948 1.377
H 0.580 0.026 2.829
H 1.362 -0.684 1.433
H -0.134 -2.208 2.862
H -1.512 -1.290 2.266

Frequencies (harmonic, cm-1): 49, 53, 122, 135, 171, 228, 264, 283, 298, 313, 330, 339, 396, 405, 443, 467, 482, 534, 556, 605, 632, 636, 742, 765, 787, 818, 839, 859, 874, 923, 938, 950, 964, 967, 979, 1016, 1042, 1055, 1063, 1075, 1088, 1103, 1123, 1143, 1163, 1171, 1194, 1200, 1224, 1245, 1257, 1270, 1274, 1294, 1310, 1330, 1332, 1339, 1349, 1367, 1371, 1379, 1386, 1397, 1403, 1415, 1435, 1459, 1475, 1482, 1490, 1491, 1497, 1500, 1508, 1513, 1575, 1593, 2931, 2942, 2986, 3002, 3020, 3027, 3031, 3037, 3041, 3072, 3073, 3082, 3083, 3091, 3108, 3111, 3203, 3535
Zero-point energy: 783.0 kJ/mol
Entropy at 298.15 K (vibrations below 60 cm^-1 counted as 60): 468.6 J/(mol K)
Rotational constants (GHz): 1.114, 0.334, 0.289